Calculated enthalpies of isomers of C11H11F3O (gas phase, 298.15 K, from a machine-learned potential, ±3 kJ/mol)

isomer: relative enthalpy (kJ/mol)
COC/C=C/c1cccc(C(F)(F)F)c1: 50.2
COCc1cccc(/C=C/C(F)(F)F)c1: 47.2
OCC/C=C/c1cccc(C(F)(F)F)c1: 4.0
OCCc1cccc(/C=C/C(F)(F)F)c1: 0.0